Electron affinities of radicals (computed, gas phase, 298.15 K, machine-learned potential, ±1.9 kJ/mol):

radical: anion, electron affinity (kJ/mol)
- CSc1cscc1[NH]: CSc1cscc1[NH-], 152.6
- CSc1cscc1[O]: CSc1cscc1[O-], 215.8